**Effects of one substituent, computed (isolated molecules, 298.15 K, ±3 kJ/mol)**

**Addition of hydrogen cyanide to the carbonyl group with C#N**

substituent: molecule | product | reaction enthalpy (kJ/mol)
H: O=CCC1CCC1 | N#CC(O)CC1CCC1 | -56.0
methoxymethyl: COCC(=O)CC1CCC1 | COCC(O)(C#N)CC1CCC1 | -55.5
4-pyridyl: O=C(CC1CCC1)c1ccncc1 | N#CC(O)(CC1CCC1)c1ccncc1 | -39.2
4-nitrophenyl: O=C(CC1CCC1)c1ccc([N+](=O)[O-])cc1 | N#CC(O)(CC1CCC1)c1ccc([N+](=O)[O-])cc1 | -37.5
4-methylphenyl: Cc1ccc(C(=O)CC2CCC2)cc1 | Cc1ccc(C(O)(C#N)CC2CCC2)cc1 | -36.8
4-chlorophenyl: O=C(CC1CCC1)c1ccc(Cl)cc1 | N#CC(O)(CC1CCC1)c1ccc(Cl)cc1 | -36.2
4-methoxyphenyl: COc1ccc(C(=O)CC2CCC2)cc1 | COc1ccc(C(O)(C#N)CC2CCC2)cc1 | -35.3
2-furyl: O=C(CC1CCC1)c1ccco1 | N#CC(O)(CC1CCC1)c1ccco1 | -26.3

**Bond dissociation enthalpy**

substituent: molecule | product | bond dissociation enthalpy (kJ/mol)
tert-butyl: CC(C)(C)CC(=S)OCC1CC1 | CC(C)(C)C[C]=S + [O]CC1CC1 | 395.2
oxiranyl: S=C(CC1CO1)OCC1CC1 | S=[C]CC1CO1 + [O]CC1CC1 | 397.4
formyl: O=CCC(=S)OCC1CC1 | O=CC[C]=S + [O]CC1CC1 | 397.6
carboxymethyl: O=C(O)CCC(=S)OCC1CC1 | O=C(O)CC[C]=S + [O]CC1CC1 | 397.8
methoxymethyl: COCCC(=S)OCC1CC1 | COCC[C]=S + [O]CC1CC1 | 398.7
H: CC(=S)OCC1CC1 | C[C]=S + [O]CC1CC1 | 398.8
methylsulfonyl: CS(=O)(=O)CC(=S)OCC1CC1 | CS(=O)(=O)C[C]=S + [O]CC1CC1 | 402.5

**Loss of hydrogen from the alcohol**

aminomethyl: NCCC(O)CCN | NCCC(=O)CCN + [H][H] | 59.2
tert-butyl: CC(C)(C)CC(O)CCN | CC(C)(C)CC(=O)CCN + [H][H] | 60.3
benzyl: NCCC(O)CCc1ccccc1 | NCCC(=O)CCc1ccccc1 + [H][H] | 61.0
ethyl: CCCC(O)CCN | CCCC(=O)CCN + [H][H] | 62.5
H: CC(O)CCN | CC(=O)CCN + [H][H] | 63.0
acetoxy: CC(=O)OCC(O)CCN | CC(=O)OCC(=O)CCN + [H][H] | 63.9
cyclopropyl: NCCC(O)CC1CC1 | NCCC(=O)CC1CC1 + [H][H] | 64.2
amino: NCCC(O)CN | NCCC(=O)CN + [H][H] | 66.0
hydroperoxy: NCCC(O)COO | NCCC(=O)COO + [H][H] | 66.0
phenyl: NCCC(O)Cc1ccccc1 | NCCC(=O)Cc1ccccc1 + [H][H] | 67.9
acetamido: CC(=O)NCC(O)CCN | CC(=O)NCC(=O)CCN + [H][H] | 68.1
methoxy: COCC(O)CCN | COCC(=O)CCN + [H][H] | 69.1
ethynyl: C#CCC(O)CCN | C#CCC(=O)CCN + [H][H] | 69.5
formyl: NCCC(O)CC=O | NCCC(=O)CC=O + [H][H] | 70.4
nitrooxy: NCCC(O)CO[N+](=O)[O-] | NCCC(=O)CO[N+](=O)[O-] + [H][H] | 74.0
methylsulfonyl: CS(=O)(=O)CC(O)CCN | CS(=O)(=O)CC(=O)CCN + [H][H] | 74.6
cyano: N#CCC(O)CCN | N#CCC(=O)CCN + [H][H] | 78.1
bromo: NCCC(O)CBr | NCCC(=O)CBr + [H][H] | 79.0
carboxy: NCCC(O)CC(=O)O | NCCC(=O)CC(=O)O + [H][H] | 79.0
fluoro: NCCC(O)CF | NCCC(=O)CF + [H][H] | 79.7